# Geometry, computed (isolated molecules, Å, at the energy minimum)

## CC(C)[C@@H]1CC[C@@H](Cn2cnnn2)C1, C10H18N4

Rotational constants (GHz): 0.959, 0.542, 0.450

32
CC(C)[C@@H]1CC[C@@H](Cn2cnnn2)C1 C10H18N4
C 1.04 -2.41 0.98
C 0.03 -2.14 -0.12
C -1.28 -2.85 0.18
C -0.19 -0.64 -0.32
C -1.14 -0.26 -1.45
C -0.89 1.23 -1.66
C 0.59 1.47 -1.28
C 0.77 2.63 -0.29
N 0.20 2.37 1.02
C 0.74 1.82 2.11
N -0.18 1.70 3.04
N -1.32 2.20 2.49
N -1.10 2.60 1.28
C 1.08 0.12 -0.71
H 1.18 -3.48 1.13
H 2.02 -1.98 0.75
H 0.70 -1.98 1.93
H 0.43 -2.54 -1.06
H -2.00 -2.75 -0.63
H -1.12 -3.92 0.35
H -1.74 -2.44 1.09
H -0.58 -0.23 0.62
H -2.18 -0.48 -1.23
H -0.87 -0.83 -2.35
H -1.10 1.55 -2.68
H -1.55 1.81 -1.01
H 1.17 1.75 -2.16
H 1.83 2.83 -0.13
H 0.31 3.54 -0.67
H 1.77 1.53 2.20
H 1.79 0.24 0.10
H 1.59 -0.44 -1.50

## CC(C)[C@@H]1CC[C@H](Cn2cnnn2)C1, C10H18N4

Rotational constants (GHz): 1.061, 0.492, 0.432

32
CC(C)[C@@H]1CC[C@H](Cn2cnnn2)C1 C10H18N4
C -1.47 2.74 -0.68
C -1.43 1.49 0.19
C -2.79 1.24 0.82
C -0.96 0.28 -0.62
C -0.85 -1.02 0.18
C 0.00 -1.92 -0.71
C 1.07 -0.98 -1.31
C 2.43 -1.10 -0.63
N 2.36 -0.94 0.82
C 2.20 -1.85 1.78
N 2.11 -1.24 2.95
N 2.22 0.08 2.67
N 2.36 0.28 1.40
C 0.46 0.44 -1.21
H -0.50 2.97 -1.10
H -2.17 2.60 -1.51
H -1.81 3.60 -0.10
H -0.69 1.64 0.99
H -2.77 0.40 1.51
H -3.53 1.02 0.05
H -3.13 2.11 1.37
H -1.67 0.11 -1.44
H -0.35 -0.83 1.13
H -1.82 -1.47 0.41
H -0.62 -2.32 -1.52
H 0.44 -2.77 -0.19
H 1.25 -1.24 -2.36
H 2.86 -2.08 -0.81
H 3.11 -0.34 -1.00
H 2.17 -2.91 1.62
H 1.05 1.06 -0.53
H 0.44 0.94 -2.17